Acidities of CC(=O)C=C(O)CF (computed, isolated molecules, 298.15 K, machine-learned potential, ±1.9 kJ/mol)

ion formed: atom, deprotonation enthalpy (kJ/mol)
CC(=O)C=C([O-])CF: O, 1418